Conformers (calculated, gas phase, atoms numbered as in the SMILES, hydrogens last, from a machine-learned potential, ±0.1 kcal/mol):

OB(O)/C=C\C=N\C(F)(F)F

conformer,shape,ΔE (kcal/mol)
1,H12-O1-B2-O3 0°; O1-B2-O3-H13 180°; O1-B2-C4-C5 1°; C4-C5-C6-N7 180°; C6-N7-C8-F9 0°,0.00
2,H12-O1-B2-O3 -174°; O1-B2-O3-H13 1°; O1-B2-C4-C5 47°; C4-C5-C6-N7 -177°; C6-N7-C8-F9 -62°,2.57
3,H12-O1-B2-O3 176°; O1-B2-O3-H13 -7°; O1-B2-C4-C5 99°; C4-C5-C6-N7 -11°; C6-N7-C8-F9 -124°,2.89
4,H12-O1-B2-O3 -9°; O1-B2-O3-H13 8°; O1-B2-C4-C5 -93°; C4-C5-C6-N7 -1°; C6-N7-C8-F9 -122°,5.38

OB(O)/C=C/C=N/Oc1ccccc1

conformer,shape,ΔE (kcal/mol)
1,H15-O1-B2-O3 0°; O1-B2-O3-H16 180°; O1-B2-C4-C5 -1°; C4-C5-C6-N7 -180°; C6-N7-O8-C9 179°,0.00
2,H15-O1-B2-O3 0°; O1-B2-O3-H16 179°; O1-B2-C4-C5 175°; C4-C5-C6-N7 179°; C6-N7-O8-C9 178°,0.25
3,H15-O1-B2-O3 0°; O1-B2-O3-H16 0°; O1-B2-C4-C5 -1°; C4-C5-C6-N7 180°; C6-N7-O8-C9 178°,2.15

OB(O)/C=C/C=N\Oc1ccccc1

conformer,shape,ΔE (kcal/mol)
1,H15-O1-B2-O3 0°; O1-B2-O3-H16 -180°; O1-B2-C4-C5 180°; C4-C5-C6-N7 -180°; C6-N7-O8-C9 -179°,0.00
2,H15-O1-B2-O3 1°; O1-B2-O3-H16 1°; O1-B2-C4-C5 178°; C4-C5-C6-N7 178°; C6-N7-O8-C9 -175°,2.10
3,H15-O1-B2-O3 0°; O1-B2-O3-H16 0°; O1-B2-C4-C5 180°; C4-C5-C6-N7 -3°; C6-N7-O8-C9 180°,5.25
4,H15-O1-B2-O3 0°; O1-B2-O3-H16 0°; O1-B2-C4-C5 179°; C4-C5-C6-N7 1°; C6-N7-O8-C9 175°,5.31

OB(O)/C=C\C=N\Oc1ccccc1

conformer,shape,ΔE (kcal/mol)
1,H15-O1-B2-O3 0°; O1-B2-O3-H16 180°; O1-B2-C4-C5 -1°; C4-C5-C6-N7 -180°; C6-N7-O8-C9 179°,0.00
2,H15-O1-B2-O3 0°; O1-B2-O3-H16 0°; O1-B2-C4-C5 -2°; C4-C5-C6-N7 -180°; C6-N7-O8-C9 179°,2.46

OB(O)/C=C/C=N/c1ccccc1

conformer,shape,ΔE (kcal/mol)
1,H14-O1-B2-O3 -179°; O1-B2-O3-H15 0°; O1-B2-C4-C5 6°; C4-C5-C6-N7 -179°; C6-N7-C8-C9 -41°,0.00
2,H14-O1-B2-O3 0°; O1-B2-O3-H15 0°; O1-B2-C4-C5 -1°; C4-C5-C6-N7 -179°; C6-N7-C8-C9 -42°,2.29
3,H14-O1-B2-O3 180°; O1-B2-O3-H15 179°; O1-B2-C4-C5 175°; C4-C5-C6-N7 -179°; C6-N7-C8-C9 -140°,2.50

OB(O)/C=C/C=N\c1ccccc1

conformer,shape,ΔE (kcal/mol)
1,H14-O1-B2-O3 0°; O1-B2-O3-H15 -179°; O1-B2-C4-C5 -177°; C4-C5-C6-N7 -178°; C6-N7-C8-C9 -113°,0.00
2,H14-O1-B2-O3 1°; O1-B2-O3-H15 -180°; O1-B2-C4-C5 2°; C4-C5-C6-N7 177°; C6-N7-C8-C9 123°,0.12
3,H14-O1-B2-O3 0°; O1-B2-O3-H15 0°; O1-B2-C4-C5 -2°; C4-C5-C6-N7 -177°; C6-N7-C8-C9 62°,2.26
4,H14-O1-B2-O3 0°; O1-B2-O3-H15 0°; O1-B2-C4-C5 -3°; C4-C5-C6-N7 177°; C6-N7-C8-C9 119°,2.27